# Electron affinities of radicals, calculated (isolated molecules, 298.15 K, ±0.02 eV)

radical	anion	electron affinity (eV)
[CH2]C(=O)CCC(CN)C(=O)O	[CH2-]C(=O)CCC(CN)C(=O)O	2.398
CC(=O)[CH]CC(CN)C(=O)O	CC(=O)[CH-]CC(CN)C(=O)O	2.556
CC(=O)CC[C](CN)C(=O)O	CC(=O)CC[C-](CN)C(=O)O	1.797
CC(=O)CCC(CN)C([O])=O	CC(=O)CCC(CN)C(=O)[O-]	3.790
CC(=O)[N]C(C)C(=O)O	CC(=O)[N-]C(C)C(=O)O	3.663
C[C](NC(C)=O)C(=O)O	CC(=O)N[C-](C)C(=O)O	1.689
CC(=O)NC(C)C([O])=O	CC(=O)NC(C)C(=O)[O-]	4.041